# Computed bond lengths and angles (isolated molecules, atoms numbered as in the SMILES, hydrogens last)

## CS[C@H](N)[C@H]1CCC[C@H]1N

bond	length (Å)
C1-S2	1.800
S2-C3	1.816
C3-N4	1.456
C3-C5	1.525
C5-C6	1.541
C6-C7	1.544
C7-C8	1.536
C8-C9	1.524
C9-N10	1.464
C9-C5	1.535

angle	value (degrees)
C1-S2-C3	99.2
S2-C3-N4	109.7
S2-C3-C5	108.8
N4-C3-C5	114.7
C3-C5-C6	112.2
C3-C5-C9	116.1
C6-C5-C9	104.1
C5-C6-C7	106.0
C6-C7-C8	105.3
C7-C8-C9	104.8
C8-C9-N10	109.6
C8-C9-C5	101.9
N10-C9-C5	109.7

## CS[C@H](N)[C@H]1CCC[C@@H]1N

bond	length (Å)
C1-S2	1.803
S2-C3	1.855
C3-N4	1.441
C3-C5	1.527
C5-C6	1.533
C6-C7	1.550
C7-C8	1.534
C8-C9	1.529
C9-N10	1.461
C9-C5	1.527

angle	value (degrees)
C1-S2-C3	101.9
S2-C3-N4	115.4
S2-C3-C5	113.0
N4-C3-C5	110.4
C3-C5-C6	114.0
C3-C5-C9	117.4
C6-C5-C9	103.4
C5-C6-C7	106.0
C6-C7-C8	105.3
C7-C8-C9	103.9
C8-C9-N10	117.3
C8-C9-C5	102.1
N10-C9-C5	112.7

## CS[C@H](N)[C@@H]1CCC[C@@H]1N

bond	length (Å)
C1-S2	1.800
S2-C3	1.835
C3-N4	1.451
C3-C5	1.520
C5-C6	1.540
C6-C7	1.544
C7-C8	1.534
C8-C9	1.524
C9-N10	1.462
C9-C5	1.538

angle	value (degrees)
C1-S2-C3	101.1
S2-C3-N4	115.0
S2-C3-C5	112.6
N4-C3-C5	110.4
C3-C5-C6	113.5
C3-C5-C9	113.8
C6-C5-C9	104.8
C5-C6-C7	106.1
C6-C7-C8	105.2
C7-C8-C9	104.5
C8-C9-N10	109.8
C8-C9-C5	102.0
N10-C9-C5	109.6